Calculated bonds broken and formed (isolated molecules, 298.15 K, bond dissociation enthalpies in kcal/mol, ±0.4 kcal/mol)

OC=CCO + hydrogen chloride, Cl -> OC=CC(O)Cl + hydrogen, [H][H]; broken C-H in OC=CCO 80.8, Cl-H in hydrogen chloride, Cl 103.0; formed C-Cl in OC=CC(O)Cl 68.8, H-H in hydrogen, [H][H] 104.1; ΔH 183.8 - 172.9 = 10.9 kcal/mol